Calculated conformers of OCC[C@@H]1C[C@H]2CCCNC[C@@H]2N1 (isolated molecules, atoms numbered as in the SMILES, hydrogens last, ±0.004 eV)

conformer  shape                                                                                  ΔE (eV)
1          H14-O1-C2-C3 34°; O1-C2-C3-C4 -76°; C2-C3-C4-C5 166°; hydrogen bond O1-H···N13 2.06 Å  0.000
2          H14-O1-C2-C3 -68°; O1-C2-C3-C4 44°; C2-C3-C4-C5 165°                                   0.013
3          H14-O1-C2-C3 67°; O1-C2-C3-C4 -49°; C2-C3-C4-C5 90°; hydrogen bond O1-H···N13 2.15 Å   0.014
4          H14-O1-C2-C3 177°; O1-C2-C3-C4 58°; C2-C3-C4-C5 174°                                   0.026
5          H14-O1-C2-C3 -58°; O1-C2-C3-C4 -177°; C2-C3-C4-C5 -65°                                 0.068